# Reaction enthalpies from bond strengths, calculated (isolated molecules, 298.15 K, bond dissociation enthalpies in kcal/mol, ±0.5 kcal/mol)

COC(=O)C(C)CC(C)C + hydrogen chloride, Cl → COC(=O)C(C)Cl + isobutane, CC(C)C
Broken: C-C in COC(=O)C(C)CC(C)C 82.2, Cl-H in hydrogen chloride, Cl 103.0
Formed: C-Cl in COC(=O)C(C)Cl 74.8, C-H in isobutane, CC(C)C 101.8
ΔH = 185.2 - 176.6 = 8.6 kcal/mol